**Bond lengths and angles, computed (gas phase, atoms numbered as in the SMILES, hydrogens last)**

C[Si](C)(C)[C@H]1C[C@H](Oc2nnns2)C[C@@H](O)[C@H](O)C1:

bond	length (Å)
C1-Si2	1.866
Si2-C3	1.871
Si2-C4	1.875
Si2-C5	1.904
C5-C6	1.543
C6-C7	1.515
C7-O8	1.463
O8-C9	1.315
C9:N10	1.314
N10:N11	1.357
N11:N12	1.271
N12:S13	1.696
C7-C14	1.524
C14-C15	1.523
C15-O16	1.422
C15-C17	1.526
C17-O18	1.419
C17-C19	1.523
C19-C5	1.539
S13:C9	1.708

angle	value (degrees)
C1-Si2-C3	110.2
C1-Si2-C4	109.7
C1-Si2-C5	109.5
C3-Si2-C4	107.2
C3-Si2-C5	106.5
C4-Si2-C5	113.8
Si2-C5-C6	112.2
Si2-C5-C19	114.1
C6-C5-C19	115.4
C5-C6-C7	113.3
C6-C7-O8	106.3
C6-C7-C14	112.8
O8-C7-C14	109.7
C7-O8-C9	114.5

C=C[C@H](CF)S/C=C\NC(C)=O:

bond	length (Å)
C1=C2	1.332
C2-C3	1.492
C3-C4	1.515
C4-F5	1.387
C3-S6	1.834
S6-C7	1.762
C7=C8	1.342
C8-N9	1.377
N9-C10	1.378
C10-C11	1.505
C10=O12	1.213

angle	value (degrees)
C1-C2-C3	123.8
C2-C3-C4	112.8
C2-C3-S6	112.2
C4-C3-S6	108.8
C3-C4-F5	109.5
C3-S6-C7	102.5
S6-C7-C8	121.9
C7-C8-N9	124.2
C8-N9-C10	122.5
N9-C10-C11	114.7
N9-C10-O12	122.2
C11-C10-O12	123.1

OCC=C=C[C@H]1CO1:

bond	length (Å)
O1-C2	1.419
C2-C3	1.503
C3=C4	1.308
C4=C5	1.310
C5-C6	1.478
C6-C7	1.464
C7-O8	1.428
O8-C6	1.433

angle	value (degrees)
O1-C2-C3	111.7
C2-C3-C4	123.0
C3-C4-C5	178.6
C4-C5-C6	122.7
C5-C6-C7	120.8
C5-C6-O8	115.6
C7-C6-O8	59.0
C6-C7-O8	59.4
C7-O8-C6	61.5

Cc1nc(N)sc1S(N)(=O)=O:

bond	length (Å)
C1-C2	1.491
C2:N3	1.376
N3:C4	1.303
C4-N5	1.368
C4:S6	1.732
S6:C7	1.736
C7-S8	1.741
S8-N9	1.637
S8=O10	1.423
S8=O11	1.425
C7:C2	1.368

angle	value (degrees)
C1-C2-N3	117.8
C1-C2-C7	127.6
N3-C2-C7	114.6
C2-N3-C4	110.9
N3-C4-N5	122.8
N3-C4-S6	115.8
N5-C4-S6	121.4
C4-S6-C7	88.0
S6-C7-S8	118.7
S6-C7-C2	110.7
S8-C7-C2	130.6
C7-S8-N9	107.7
C7-S8-O10	108.4
C7-S8-O11	105.9

COCc1ccncn1:

bond	length (Å)
C1-O2	1.410
O2-C3	1.403
C3-C4	1.499
C4:C5	1.387
C5:C6	1.387
C6:N7	1.335
N7:C8	1.333
C8:N9	1.331
N9:C4	1.336

angle	value (degrees)
C1-O2-C3	111.4
O2-C3-C4	110.0
C3-C4-C5	122.8
C3-C4-N9	115.4
C5-C4-N9	121.8
C4-C5-C6	116.6
C5-C6-N7	122.8
C6-N7-C8	115.4
N7-C8-N9	127.3
C8-N9-C4	116.2